# Enthalpies of isomers (calculated, gas phase, 298.15 K)

## C6H9NO2 (±1.7 kJ/mol)

| isomer | enthalpy above the lowest of these (kJ/mol) |
| --- | --- |
| CC(=O)C(=N)C[C@H]1CO1 | 98 |
| N=C(CC1CC1)C(=O)O | 0 |
| CC(=O)CC(=N)CC=O | 4 |
| C=CCC(=N)C(=O)OC | 29 |
| CC(=O)CCC(=N)C=O | 0 |
| C=CC(=N)COC(C)=O | 1 |

## C8H19N5O2S (±1.1 kJ/mol)

| isomer | enthalpy above the lowest of these (kJ/mol) |
| --- | --- |
| CN(/C=N/O)[C@H](N)[N@]1C[C@@H]1S[C@H](N)CCO | 0 |
| CN(/C=N/O)[C@H](N)[N@@]1C[C@@H]1S[C@H](N)CCO | 17 |
| CN(/C=N/O)[C@H](N)[N@@]1C[C@H]1S[C@H](N)CCO | 7 |
| CN(/C=N/O)[C@H](N)[N@@]1C[C@H]1S[C@@H](N)CCO | 0 |

## C7H16N2 (±0.8 kJ/mol)

| isomer | enthalpy above the lowest of these (kJ/mol) |
| --- | --- |
| CC[C@H]1CCC[C@@H](N)N1 | 0 |
| CC[C@H]1CCC[C@H](N)N1 | 9 |

## C13H24N6O3S (±1.4 kJ/mol)

| isomer | enthalpy above the lowest of these (kJ/mol) |
| --- | --- |
| CC(C)[C@H](O)NNc1[nH]nnc1SCO[C@@H]1CC[C@@H](C(N)=O)C1 | 19 |
| CC(C)[C@H](O)NNc1[nH]nnc1SCO[C@H]1CC[C@@H](C(N)=O)C1 | 9 |
| CC(C)[C@H](O)NNc1[nH]nnc1SCO[C@H]1CC[C@H](C(N)=O)C1 | 0 |
| CC(C)[C@H](O)NNc1[nH]nnc1SCO[C@@H]1CC[C@H](C(N)=O)C1 | 24 |

## C10H11N3S (±3 kJ/mol)

| isomer | enthalpy above the lowest of these (kJ/mol) |
| --- | --- |
| Cc1ccc2c(S)ccc(NN)c2n1 | 54 |
| c1nc2c3c(ccc2[nH]1)NCCCS3 | 0 |

## C16H27NO6S (±1.4 kJ/mol)

| isomer | enthalpy above the lowest of these (kJ/mol) |
| --- | --- |
| COC(=O)[C@]1(OC)C[C@H](NO)[C@H](C[C@@]23CCCC[C@H]2CSCO3)O1 | 10 |
| COC(=O)[C@]1(OC)C[C@H](NO)[C@H](C[C@]23CCCC[C@@H]2CSCO3)O1 | 7 |
| COC(=O)[C@]1(OC)C[C@H](NO)[C@@H](C[C@]23CCCC[C@H]2CSCO3)O1 | 0 |
| COC(=O)[C@]1(OC)C[C@H](NO)[C@H](C[C@@]23CCCC[C@@H]2CSCO3)O1 | 8 |